Distorted molecules: computed forces (eV/Å, ±0.009) and positions (Å); atoms in the order of the SMILES, hydrogens last

# CC(=O)/C=C/C=C\C=C/[SiH3]

Energy above the relaxed shape: 4.72 eV

C1: force (-10.08, -2.04, 0.81); at (3.77, 0.55, -0.90)
C2: force (-1.03, -2.21, -3.44); at (3.30, -0.73, -1.59)
O3: force (-0.92, 2.35, 2.69); at (3.95, -1.43, -2.42)
C4: force (5.25, -2.58, -3.39); at (1.80, -1.18, -1.46)
C5: force (-0.74, 6.24, 5.11); at (0.92, -0.68, -0.73)
C6: force (-8.28, -0.52, 1.99); at (-0.34, -1.15, -0.59)
C7: force (19.18, 6.23, 0.16); at (-1.48, -0.56, 0.19)
C8: force (-5.95, -1.31, -0.26); at (-1.22, 0.69, 1.04)
C9: force (8.49, 1.46, -1.08); at (-2.40, 1.28, 1.69)
Si10: force (-3.72, -2.80, -2.84); at (-3.97, 0.67, 1.85)
H11: force (0.53, -1.45, 0.41); at (3.11, 1.43, -1.20)
H12: force (8.83, 1.96, -2.07); at (4.61, 0.79, -1.18)
H13: force (0.65, 0.42, 0.97); at (3.54, 0.33, 0.12)
H14: force (1.07, 0.69, 0.22); at (1.46, -2.08, -2.04)
H15: force (-0.03, -2.14, -1.40); at (1.12, 0.30, -0.08)
H16: force (0.65, 0.41, 0.10); at (-0.70, -2.03, -1.15)
H17: force (-13.99, -5.47, -0.82); at (-2.29, -0.84, 0.15)
H18: force (1.03, 0.63, 0.33); at (-0.30, 1.17, 0.96)
H19: force (-0.57, -1.08, -0.65); at (-2.11, 2.24, 2.23)
H20: force (0.04, 0.64, 0.28); at (-4.00, -0.85, 1.75)
H21: force (-1.02, 0.68, 2.01); at (-4.56, 1.14, 2.99)
H22: force (0.61, -0.12, 0.87); at (-4.87, 1.08, 0.64)

# O/C(=C/S)Cc1ccccc1

Energy above the relaxed shape: 2.02 eV

O1: force (2.15, -0.21, -2.54); at (0.60, -2.55, 0.06)
C2: force (-2.18, 0.35, 0.89); at (1.41, -1.42, -0.24)
C3: force (0.41, 1.93, 2.60); at (2.04, -1.27, -1.41)
S4: force (-1.63, 1.30, -0.43); at (2.86, 0.21, -1.84)
C5: force (-1.39, -2.84, 1.02); at (1.15, -0.33, 0.79)
C6: force (0.77, -5.52, 3.67); at (-0.23, 0.32, 0.58)
C7: force (-5.49, 6.67, -3.76); at (-0.17, 1.46, -0.01)
C8: force (0.33, -2.75, 2.82); at (-1.53, 2.14, -0.29)
C9: force (4.18, 4.23, -4.41); at (-2.76, 1.57, 0.32)
C10: force (-1.97, -4.32, 3.79); at (-2.62, 0.39, 0.89)
C11: force (3.26, 0.73, -1.39); at (-1.45, -0.25, 1.15)
H12: force (-0.80, 0.94, 1.83); at (0.81, -3.16, -0.72)
H13: force (0.29, -2.96, -2.40); at (2.23, -2.05, -2.00)
H14: force (1.45, -0.74, 0.27); at (4.10, -0.07, -1.70)
H15: force (1.16, 1.07, -0.02); at (1.89, 0.39, 0.74)
H16: force (-0.07, 0.83, -1.04); at (1.20, -0.88, 1.79)
H17: force (0.79, -0.23, 0.07); at (0.64, 1.98, -0.45)
H18: force (-0.02, 0.60, -0.44); at (-1.55, 3.08, -0.78)
H19: force (-0.93, 0.35, 0.22); at (-3.67, 2.02, 0.04)
H20: force (0.24, 0.45, -0.63); at (-3.48, -0.09, 1.40)
H21: force (-0.55, 0.13, -0.13); at (-1.30, -1.17, 1.70)